**Reaction energies (computed, isolated molecules, 298.15 K, ±0.03 eV)**

reaction	type	heat of reaction (eV)	ΔG (eV)
COc1cc(SC)nc(S)n1 + ClCl → COc1nc(S)nc(SC)c1Cl + Cl	chlorination of the aromatic ring	-1.138	-1.104
COc1cc(SC)nc(S)n1 + O[N+](=O)[O-] → COc1nc(S)nc(SC)c1[N+](=O)[O-] + O	nitration of the aromatic ring with nitric acid	-0.913	-0.832
COc1cc(SC)nc(S)n1 + ClCl → CSc1cc(OCCl)nc(S)n1 + Cl	chlorination of a saturated carbon	-1.242	-1.205
COc1cc(SC)nc(S)n1 + OO → COc1cc(S(C)=O)nc(S)n1 + O	oxidation of the sulfur atom with hydrogen peroxide	-2.064	-1.994
COc1nc(CO)cc(Cc2ccccc2)n1 + ClCl → COc1nc(CO)cc(Cc2ccc(Cl)cc2)n1 + Cl	chlorination of the aromatic ring	-1.272	-1.239
COc1nc(CO)cc(Cc2ccccc2)n1 + ClCl → COc1nc(CO)cc(C(Cl)c2ccccc2)n1 + Cl	chlorination of a saturated carbon	-1.150	-1.121
COc1nc(CO)cc(Cc2ccccc2)n1 + C → CO + COc1nc(C)cc(Cc2ccccc2)n1	exchange of groups with methane	0.278	0.159
COc1nc(Cl)cc(C(C)=O)n1 + C#N → COc1nc(Cl)cc(C(C)(O)C#N)n1	addition of hydrogen cyanide to the carbonyl group	-0.450	0.063
COc1nc(Cl)cc(C(C)=O)n1 + ClCl → COc1nc(Cl)c(Cl)c(C(C)=O)n1 + Cl	chlorination of the aromatic ring	-0.892	-0.873
COc1nc(Cl)cc(C(C)=O)n1 + C → CC + COc1nc(Cl)cc(C=O)n1	exchange of groups with methane	0.461	0.428
COc1nc(Cl)cc(C(C)=O)n1 + O[N+](=O)[O-] → COc1nc(Cl)c([N+](=O)[O-])c(C(C)=O)n1 + O	nitration of the aromatic ring with nitric acid	-0.731	-0.663